Enthalpies of isomers, calculated (isolated molecules, 298.15 K):

C11H16O2 (±1 kJ/mol)

{"isomer": "C#CC/C(O)=C/C(=O)CC(C)(C)C", "enthalpy_above_the_lowest_of_these_kj_per_mol": 0}
{"isomer": "C#CC/C(O)=C\\C(=O)CC(C)(C)C", "enthalpy_above_the_lowest_of_these_kj_per_mol": 38}

C13H24N4S (±1.2 kJ/mol)

{"isomer": "C(=N\\C1CCNCC1)/[C@H]1N[C@H]2CCCN[C@H]2CS1", "enthalpy_above_the_lowest_of_these_kj_per_mol": 0}
{"isomer": "C(=N/C1CCNCC1)/[C@H]1N[C@@H]2CCCN[C@H]2CS1", "enthalpy_above_the_lowest_of_these_kj_per_mol": 19}
{"isomer": "C(=N/C1CCNCC1)/[C@H]1N[C@H]2CCCN[C@H]2CS1", "enthalpy_above_the_lowest_of_these_kj_per_mol": 30}
{"isomer": "C(=N/C1CCNCC1)/[C@H]1N[C@@H]2CCCN[C@@H]2CS1", "enthalpy_above_the_lowest_of_these_kj_per_mol": 34}

C8H9FN2O2S (±3 kJ/mol)

{"isomer": "C[S@](=O)NC(=O)Nc1ccc(F)cc1", "enthalpy_above_the_lowest_of_these_kj_per_mol": 0}
{"isomer": "CCc1c(F)cnc([N+](=O)[O-])c1SC", "enthalpy_above_the_lowest_of_these_kj_per_mol": 285}

C13H26F3N3O3 (±1.3 kJ/mol)

{"isomer": "CC(C)(C)[C@H]1C[C@](N)(OC(F)(F)F)[C@@H](CCO)CN1CNO", "enthalpy_above_the_lowest_of_these_kj_per_mol": 0}
{"isomer": "CC(C)(C)[C@H]1C[C@@](N)(OC(F)(F)F)[C@H](CCO)CN1CNO", "enthalpy_above_the_lowest_of_these_kj_per_mol": 1}
{"isomer": "CC(C)(C)[C@H]1C[C@@](N)(OC(F)(F)F)[C@@H](CCO)CN1CNO", "enthalpy_above_the_lowest_of_these_kj_per_mol": 4}
{"isomer": "CC(C)(C)[C@H]1C[C@](N)(OC(F)(F)F)[C@H](CCO)CN1CNO", "enthalpy_above_the_lowest_of_these_kj_per_mol": 4}

C10H17BrFNO3Si (±1.1 kJ/mol)

{"isomer": "CC(=O)NC[Si](C)(C)[C@]1(C(C)=O)OC[C@@]1(F)Br", "enthalpy_above_the_lowest_of_these_kj_per_mol": 0}
{"isomer": "CC(=O)NC[Si](C)(C)[C@]1(C(C)=O)OC[C@]1(F)Br", "enthalpy_above_the_lowest_of_these_kj_per_mol": 5}

C8H11NO4 (±1 kJ/mol)

{"isomer": "C=C(CO/C=C\\CC(=O)O)C(N)=O", "enthalpy_above_the_lowest_of_these_kj_per_mol": 0}
{"isomer": "C=C(CO/C=C/CC(=O)O)C(N)=O", "enthalpy_above_the_lowest_of_these_kj_per_mol": 8}